Vibrations (calculated, isolated molecules, harmonic)

N#C/C=C(/O)CCN, C5H8N2O

Harmonic vibrations (cm^-1): 63, 125, 163, 206, 271, 311, 368, 436, 476, 516, 573, 643, 790, 801, 865, 892, 936, 986, 1029, 1051, 1089, 1157, 1252, 1299, 1324, 1335, 1396, 1421, 1478, 1502, 1522, 1657, 1721, 2265, 3027, 3038, 3098, 3121, 3217, 3363, 3508, 3594
Zero-point energy: 346 kJ/mol
Entropy at 298.15 K (vibrations below 60 cm^-1 counted as 60): 372.9 J/(mol K)
Rotational constants (GHz): 4.384, 1.165, 0.956

CC[C@@H](C(=O)O)[Si@@](C)(CCl)c1ccon1, C9H14ClNO3Si

Harmonic vibrations (cm^-1): 24, 36, 46, 56, 68, 85, 93, 101, 126, 150, 159, 187, 202, 211, 232, 259, 297, 307, 389, 437, 482, 592, 609, 623, 646, 669, 694, 714, 746, 773, 796, 797, 806, 812, 849, 878, 890, 909, 933, 949, 976, 1057, 1073, 1098, 1108, 1125, 1148, 1158, 1198, 1205, 1239, 1279, 1296, 1333, 1375, 1399, 1408, 1417, 1431, 1445, 1459, 1463, 1489, 1507, 1510, 1565, 1788, 3036, 3036, 3049, 3068, 3078, 3092, 3116, 3119, 3120, 3130, 3143, 3269, 3290, 3762
Zero-point energy: 589 kJ/mol
Entropy at 298.15 K (vibrations below 60 cm^-1 counted as 60): 575.2 J/(mol K)
Rotational constants (GHz): 0.562, 0.371, 0.282

C1CCC(CCC[C@@H]2CSC[C@@H]3OCN[C@H]23)C1, C14H25NOS

Harmonic vibrations (cm^-1): 7, 24, 29, 44, 96, 106, 120, 144, 149, 179, 211, 219, 259, 302, 343, 358, 372, 415, 437, 460, 509, 586, 618, 632, 685, 694, 759, 773, 775, 806, 817, 828, 854, 858, 893, 907, 909, 916, 937, 948, 955, 978, 983, 989, 1009, 1031, 1052, 1060, 1083, 1098, 1110, 1112, 1124, 1137, 1142, 1156, 1192, 1200, 1206, 1216, 1225, 1232, 1249, 1263, 1269, 1281, 1296, 1303, 1310, 1316, 1323, 1327, 1332, 1341, 1347, 1354, 1361, 1363, 1384, 1390, 1393, 1406, 1408, 1416, 1457, 1486, 1489, 1490, 1495, 1497, 1501, 1505, 1511, 1525, 1534, 2996, 3001, 3008, 3014, 3019, 3022, 3028, 3028, 3034, 3039, 3041, 3044, 3046, 3055, 3064, 3069, 3078, 3086, 3095, 3096, 3099, 3115, 3120, 3137, 3482
Zero-point energy: 999 kJ/mol
Entropy at 298.15 K (vibrations below 60 cm^-1 counted as 60): 551.9 J/(mol K)
Rotational constants (GHz): 1.005, 0.165, 0.157

C1CCC(CCC[C@@H]2CSC[C@H]3OCN[C@@H]23)C1, C14H25NOS

Harmonic vibrations (cm^-1): 8, 18, 28, 39, 54, 90, 118, 138, 189, 195, 208, 212, 250, 306, 339, 353, 367, 404, 420, 448, 482, 542, 601, 627, 685, 729, 742, 762, 768, 786, 817, 828, 847, 874, 895, 908, 910, 935, 951, 959, 971, 981, 984, 1004, 1015, 1042, 1059, 1068, 1079, 1096, 1111, 1119, 1131, 1134, 1141, 1161, 1163, 1194, 1208, 1213, 1231, 1235, 1243, 1259, 1267, 1276, 1283, 1296, 1306, 1314, 1322, 1329, 1333, 1337, 1342, 1349, 1360, 1372, 1379, 1392, 1396, 1399, 1412, 1422, 1472, 1486, 1488, 1489, 1493, 1497, 1500, 1501, 1509, 1525, 1534, 2992, 3000, 3015, 3017, 3018, 3027, 3028, 3030, 3031, 3039, 3042, 3046, 3051, 3059, 3064, 3065, 3081, 3086, 3095, 3098, 3112, 3116, 3122, 3136, 3482
Zero-point energy: 998 kJ/mol
Entropy at 298.15 K (vibrations below 60 cm^-1 counted as 60): 557.6 J/(mol K)
Rotational constants (GHz): 0.822, 0.176, 0.162